# Conformers (calculated, isolated molecules, atoms numbered as in the SMILES, hydrogens last, ±0.4 kJ/mol)

## COc1ccc(CC(=O)/C=C/C(F)F)cc1

conformer,shape,energy above the lowest (kJ/mol)
1,C1-O2-C3-C4 -180°; C5-C6-C7-C8 -53°; C6-C7-C8-O9 102°; C7-C8-C10-C11 -1°; C10-C11-C12-F13 -124°,0.0
2,C1-O2-C3-C4 179°; C5-C6-C7-C8 61°; C6-C7-C8-O9 -115°; C7-C8-C10-C11 173°; C10-C11-C12-F13 124°,0.1
3,C1-O2-C3-C4 180°; C5-C6-C7-C8 -129°; C6-C7-C8-O9 -103°; C7-C8-C10-C11 0°; C10-C11-C12-F13 -120°,0.2
4,C1-O2-C3-C4 0°; C5-C6-C7-C8 59°; C6-C7-C8-O9 -121°; C7-C8-C10-C11 176°; C10-C11-C12-F13 -123°,0.3
5,C1-O2-C3-C4 -180°; C5-C6-C7-C8 -111°; C6-C7-C8-O9 -114°; C7-C8-C10-C11 175°; C10-C11-C12-F13 126°,0.3

## COc1ccc(CC(=O)/C=C/C2CCC2)cc1

conformer,shape,energy above the lowest (kJ/mol)
1,C1-O2-C3-C4 -179°; C5-C6-C7-C8 -130°; C6-C7-C8-O9 -103°; C7-C8-C10-C11 -1°; C10-C11-C12-C13 125°,0.0
2,C1-O2-C3-C4 0°; C5-C6-C7-C8 -48°; C6-C7-C8-O9 107°; C7-C8-C10-C11 2°; C10-C11-C12-C13 -123°,0.2
3,C1-O2-C3-C4 -2°; C5-C6-C7-C8 64°; C6-C7-C8-O9 -115°; C7-C8-C10-C11 179°; C10-C11-C12-C13 -126°,1.3
4,C1-O2-C3-C4 -179°; C5-C6-C7-C8 -109°; C6-C7-C8-O9 -114°; C7-C8-C10-C11 177°; C10-C11-C12-C13 128°,1.4
5,C1-O2-C3-C4 0°; C5-C6-C7-C8 -113°; C6-C7-C8-O9 -114°; C7-C8-C10-C11 -178°; C10-C11-C12-C13 132°,1.5

## COc1ccc(CC(=O)/C=C\OC(C)=O)cc1

conformer,shape,energy above the lowest (kJ/mol)
1,C1-O2-C3-C4 -180°; C5-C6-C7-C8 -150°; C6-C7-C8-O9 -105°; C7-C8-C10-C11 1°; C10-C11-O12-C13 -174°,0.0
2,C1-O2-C3-C4 -180°; C5-C6-C7-C8 -147°; C6-C7-C8-O9 -103°; C7-C8-C10-C11 -1°; C10-C11-O12-C13 -175°,0.1
3,C1-O2-C3-C4 1°; C5-C6-C7-C8 146°; C6-C7-C8-O9 105°; C7-C8-C10-C11 -4°; C10-C11-O12-C13 175°,1.5
4,C1-O2-C3-C4 -1°; C5-C6-C7-C8 -145°; C6-C7-C8-O9 -103°; C7-C8-C10-C11 0°; C10-C11-O12-C13 -177°,1.5
5,C1-O2-C3-C4 179°; C5-C6-C7-C8 -101°; C6-C7-C8-O9 -3°; C7-C8-C10-C11 2°; C10-C11-O12-C13 178°,6.9

## COc1ccc(CC(=O)/C=C/OC(F)(F)F)cc1

conformer,shape,energy above the lowest (kJ/mol)
1,C1-O2-C3-C4 -1°; C5-C6-C7-C8 62°; C6-C7-C8-O9 -115°; C7-C8-C10-C11 178°; C10-C11-O12-C13 180°,0.0
2,C1-O2-C3-C4 -1°; C5-C6-C7-C8 -119°; C6-C7-C8-O9 -117°; C7-C8-C10-C11 -179°; C10-C11-O12-C13 -178°,0.0
3,C1-O2-C3-C4 0°; C5-C6-C7-C8 -130°; C6-C7-C8-O9 -108°; C7-C8-C10-C11 -5°; C10-C11-O12-C13 175°,1.6
4,C1-O2-C3-C4 -180°; C5-C6-C7-C8 -131°; C6-C7-C8-O9 -105°; C7-C8-C10-C11 -3°; C10-C11-O12-C13 -178°,1.7
5,C1-O2-C3-C4 180°; C5-C6-C7-C8 -115°; C6-C7-C8-O9 -116°; C7-C8-C10-C11 177°; C10-C11-O12-C13 -1°,3.4

## COc1ccc(CC(=O)/C=C/[Si](C)(C)C)cc1

conformer,shape,energy above the lowest (kJ/mol)
1,C1-O2-C3-C4 -179°; C5-C6-C7-C8 -125°; C6-C7-C8-O9 -102°; C7-C8-C10-C11 1°; C10-C11-Si12-C13 -120°,0.0
2,C1-O2-C3-C4 -1°; C5-C6-C7-C8 -129°; C6-C7-C8-O9 -104°; C7-C8-C10-C11 2°; C10-C11-Si12-C13 -119°,0.3
3,C1-O2-C3-C4 2°; C5-C6-C7-C8 -122°; C6-C7-C8-O9 -99°; C7-C8-C10-C11 3°; C10-C11-Si12-C13 123°,0.4
4,C1-O2-C3-C4 179°; C5-C6-C7-C8 -112°; C6-C7-C8-O9 -114°; C7-C8-C10-C11 -176°; C10-C11-Si12-C13 -116°,0.9
5,C1-O2-C3-C4 180°; C5-C6-C7-C8 64°; C6-C7-C8-O9 -120°; C7-C8-C10-C11 -180°; C10-C11-Si12-C13 -3°,0.9

## COc1ccc(CC(=O)/C=C\[Si](C)(C)C)cc1

conformer,shape,energy above the lowest (kJ/mol)
1,C1-O2-C3-C4 0°; C5-C6-C7-C8 -64°; C6-C7-C8-O9 112°; C7-C8-C10-C11 -180°; C10-C11-Si12-C13 -64°,0.0
2,C1-O2-C3-C4 179°; C5-C6-C7-C8 -120°; C6-C7-C8-O9 -116°; C7-C8-C10-C11 -172°; C10-C11-Si12-C13 -70°,0.1
3,C1-O2-C3-C4 1°; C5-C6-C7-C8 -117°; C6-C7-C8-O9 -112°; C7-C8-C10-C11 -169°; C10-C11-Si12-C13 173°,0.1
4,C1-O2-C3-C4 179°; C5-C6-C7-C8 57°; C6-C7-C8-O9 -115°; C7-C8-C10-C11 -173°; C10-C11-Si12-C13 175°,0.2
5,C1-O2-C3-C4 180°; C5-C6-C7-C8 -122°; C6-C7-C8-O9 -114°; C7-C8-C10-C11 -168°; C10-C11-Si12-C13 171°,0.3